Conformers (calculated, isolated molecules, atoms numbered as in the SMILES, hydrogens last, from a machine-learned potential, ±0.1 kcal/mol)

CN[C@]1(SC)C[C@](Cl)(NC(C)=O)C[C@H]1N:

conformer: shape, relative energy (kcal/mol)
1: C1-N2-C3-S4 56°; N2-C3-S4-C5 50°; C6-C7-N9-C10 55°; C7-N9-C10-C11 172°; C13-C14-N15-H32 158°, 0.00
2: C1-N2-C3-S4 55°; N2-C3-S4-C5 48°; C6-C7-N9-C10 -171°; C7-N9-C10-C11 -169°; C13-C14-N15-H32 -62°, 1.16
3: C1-N2-C3-S4 57°; N2-C3-S4-C5 -97°; C6-C7-N9-C10 -178°; C7-N9-C10-C11 -167°; C13-C14-N15-H32 43°, 1.43
4: C1-N2-C3-S4 -71°; N2-C3-S4-C5 -56°; C6-C7-N9-C10 -59°; C7-N9-C10-C11 178°; C13-C14-N15-H32 178°; hydrogen bond N2-H···O12 1.93 Å, 2.64
5: C1-N2-C3-S4 64°; N2-C3-S4-C5 47°; C6-C7-N9-C10 -64°; C7-N9-C10-C11 -178°; C13-C14-N15-H32 179°, 2.93

CN[C@]1(SC)C[C@](Cl)(NC(C)=O)C[C@@H]1N:

1: C1-N2-C3-S4 71°; N2-C3-S4-C5 -175°; C6-C7-N9-C10 56°; C7-N9-C10-C11 170°; C13-C14-N15-H32 -57°, 0.00
2: C1-N2-C3-S4 51°; N2-C3-S4-C5 -90°; C6-C7-N9-C10 -171°; C7-N9-C10-C11 -172°; C13-C14-N15-H32 42°; hydrogen bond N2-H···N15 2.25 Å, 0.75
3: C1-N2-C3-S4 60°; N2-C3-S4-C5 50°; C6-C7-N9-C10 56°; C7-N9-C10-C11 166°; C13-C14-N15-H32 -162°, 0.85
4: C1-N2-C3-S4 61°; N2-C3-S4-C5 46°; C6-C7-N9-C10 -61°; C7-N9-C10-C11 179°; C13-C14-N15-H32 -164°; hydrogen bond N15-H···O12 2.03 Å, 1.07
5: C1-N2-C3-S4 -62°; N2-C3-S4-C5 -67°; C6-C7-N9-C10 -173°; C7-N9-C10-C11 -175°; C13-C14-N15-H32 167°, 1.75